Isomers, computed (isolated molecules, 298.15 K):

**C14H11N3O (±0.8 kcal/mol)**

| isomer | ΔH relative to the lowest isomer listed (kcal/mol) |
| --- | --- |
| O=C(Nc1nccc2cc[nH]c12)c1ccccc1 | 0.0 |
| O=C(Nc1cccc2cn[nH]c12)c1ccccc1 | 14.6 |
| O[C@@H](c1ccncc1)c1cnc2ccccc2n1 | 24.5 |
| N#Cc1ccccc1O[C@@H]1CCc2nccnc21 | 37.3 |
| C#Cc1cc(-c2ccccc2)nc(NC(C)=O)n1 | 41.4 |
| Nc1ccc(-c2cc(-c3ccncc3)on2)cc1 | 46.9 |
| c1ccc2ncc(COc3ccnnc3)cc2c1 | 53.5 |
| c1cncc(OCc2ccc3nnccc3c2)c1 | 56.4 |

**C9H14OSi (±0.5 kcal/mol)**

| isomer | ΔH relative to the lowest isomer listed (kcal/mol) |
| --- | --- |
| C[Si](C)(C)/C=C/c1ccco1 | 0.0 |
| C#C/C=C/C(=O)C[Si](C)(C)C | 25.0 |

**C15H22N2O2 (±0.3 kcal/mol)**

| isomer | ΔH relative to the lowest isomer listed (kcal/mol) |
| --- | --- |
| O=C(Nc1ccoc1)N[C@]12CCCC[C@@H]1CCCC2 | 0.0 |
| O=C(Nc1ccoc1)N[C@]12CCCC[C@H]1CCCC2 | 1.8 |

**C16H27N3O3S (±0.3 kcal/mol)**

| isomer | ΔH relative to the lowest isomer listed (kcal/mol) |
| --- | --- |
| O=C(N[C@@H]1CCSC[C@@]2(C(=O)O)CNCN[C@@H]2C1)C1CCCC1 | 0.0 |
| O=C(N[C@@H]1CCSC[C@]2(C(=O)O)CNCN[C@H]2C1)C1CCCC1 | 0.1 |
| O=C(N[C@@H]1CCSC[C@]2(C(=O)O)CNCN[C@@H]2C1)C1CCCC1 | 1.3 |
| O=C(N[C@@H]1CCSC[C@@]2(C(=O)O)CNCN[C@H]2C1)C1CCCC1 | 6.4 |